# Computed electron affinities of radicals (isolated molecules, 298.15 K, ±0.019 eV)

radical          anion             electron affinity (eV)
C#C[CH]C(=O)C=O  C#C[CH-]C(=O)C=O  2.651
[C]#CCC(=O)C=O   [C-]#CCC(=O)C=O   3.473